Proton affinities of COC(=O)CC(=O)Nc1ccccc1 (computed, gas phase, 298.15 K, ±2 kJ/mol)

ion formed: atom, proton affinity (kJ/mol)
COC(=O)CC(=[OH+])Nc1ccccc1: O, 909.3